A distorted molecule, computed positions (pm) and forces (nN, ±0.014). Atoms in the order of the SMILES, hydrogens last

CC(C)C/C(CCl)=N/O

Energy above the relaxed shape: 30 zJ

atom x y z Fx Fy Fz
C1 -50.6 225.2 113.4 0.980 -1.932 3.982
C2 -31.3 75.5 81.4 -1.528 1.955 -2.516
C3 -165.7 4.6 76.0 -0.291 1.086 1.679
C4 36.5 67.7 -55.8 1.990 -2.402 1.040
C5 66.8 -76.6 -97.5 -0.236 1.511 0.937
C6 147.1 -163.8 -5.2 0.315 -0.836 -0.594
Cl7 292.9 -80.6 58.5 -0.292 -0.137 -0.210
N8 14.1 -116.3 -206.6 0.137 -0.173 -0.270
O9 46.5 -250.1 -236.6 0.322 0.108 0.873
H10 -101.3 234.4 212.0 0.439 -0.017 -0.824
H11 -110.8 275.6 44.9 -1.555 0.957 -2.223
H12 43.5 278.7 123.1 0.283 -0.109 -0.189
H13 31.2 28.2 152.7 1.019 -0.432 1.400
H14 -214.6 9.0 174.0 0.059 0.113 -0.220
H15 -156.1 -98.6 52.5 0.191 -1.460 -0.609
H16 -232.6 50.9 4.6 -0.116 0.156 -0.409
H17 133.3 118.7 -49.0 -0.356 0.165 -0.283
H18 -24.1 111.3 -131.2 -0.822 0.789 -1.087
H19 180.1 -254.7 -57.5 -0.111 0.727 0.451
H20 88.1 -192.7 81.6 -0.010 0.101 -0.074
H21 3.2 -261.7 -320.2 -0.419 -0.169 -0.858